Conformers, calculated (isolated molecules, atoms numbered as in the SMILES, hydrogens last, machine-learned potential, ±0.4 kJ/mol):

**OCC[C@H]1CNCN[C@H]1CCB(O)O**

conformer	shape	relative energy (kJ/mol)
1	H15-O1-C2-C3 176°; O1-C2-C3-C4 55°; C2-C3-C4-C5 55°; N8-C9-C10-C11 -68°; C9-C10-C11-B12 -71°; C3 on C4 axial; C10 on C9 equatorial	0.00
2	H15-O1-C2-C3 62°; O1-C2-C3-C4 54°; C2-C3-C4-C5 57°; N8-C9-C10-C11 -67°; C9-C10-C11-B12 172°; C3 on C4 axial; C10 on C9 equatorial	1.41
3	H15-O1-C2-C3 -65°; O1-C2-C3-C4 -176°; C2-C3-C4-C5 137°; N8-C9-C10-C11 -167°; C9-C10-C11-B12 177°; C3 on C4 axial; C10 on C9 equatorial	7.50
4	H15-O1-C2-C3 167°; O1-C2-C3-C4 69°; C2-C3-C4-C5 -70°; N8-C9-C10-C11 -169°; C9-C10-C11-B12 64°; C3 on C4 axial; C10 on C9 equatorial; hydrogen bond N6-H···O1 2.08 Å	19.09

**OCC[C@H]1CNCN[C@@H]1CCB(O)O**

conformer	shape	relative energy (kJ/mol)
1	H15-O1-C2-C3 -65°; O1-C2-C3-C4 -62°; C2-C3-C4-C5 135°; N8-C9-C10-C11 46°; C9-C10-C11-B12 45°; C3 on C4 equatorial; C10 on C9 equatorial; hydrogen bond O13-H···N8 1.91 Å	0.00
2	H15-O1-C2-C3 -59°; O1-C2-C3-C4 175°; C2-C3-C4-C5 56°; N8-C9-C10-C11 56°; C9-C10-C11-B12 -64°; C3 on C4 equatorial; C10 on C9 equatorial	10.15
3	H15-O1-C2-C3 177°; O1-C2-C3-C4 174°; C2-C3-C4-C5 -75°; N8-C9-C10-C11 63°; C9-C10-C11-B12 -176°; C3 on C4 equatorial; C10 on C9 equatorial	16.38
4	H15-O1-C2-C3 177°; O1-C2-C3-C4 56°; C2-C3-C4-C5 52°; N8-C9-C10-C11 60°; C9-C10-C11-B12 180°; C3 on C4 equatorial; C10 on C9 equatorial	16.69
5	H15-O1-C2-C3 63°; O1-C2-C3-C4 175°; C2-C3-C4-C5 58°; N8-C9-C10-C11 -58°; C9-C10-C11-B12 52°	30.05

**O=CCOC(=O)CCCO**

conformer	shape	relative energy (kJ/mol)
1	O1-C2-C3-O4 7°; C2-C3-O4-C5 -112°; C3-O4-C5-O6 -6°; O4-C5-C7-C8 -45°; C5-C7-C8-C9 -69°; hydrogen bond O10-H···O1 1.99 Å	0.00
2	O1-C2-C3-O4 176°; C2-C3-O4-C5 -69°; C3-O4-C5-O6 -2°; O4-C5-C7-C8 -152°; C5-C7-C8-C9 74°	0.88
3	O1-C2-C3-O4 0°; C2-C3-O4-C5 74°; C3-O4-C5-O6 7°; O4-C5-C7-C8 165°; C5-C7-C8-C9 -71°	7.61
4	O1-C2-C3-O4 -1°; C2-C3-O4-C5 -75°; C3-O4-C5-O6 -5°; O4-C5-C7-C8 -69°; C5-C7-C8-C9 -61°	8.18
5	O1-C2-C3-O4 -1°; C2-C3-O4-C5 -74°; C3-O4-C5-O6 -8°; O4-C5-C7-C8 -69°; C5-C7-C8-C9 -176°	8.26

**OCC[C@H]1CCC[C@H]1O**

conformer	shape	relative energy (kJ/mol)
1	H10-O1-C2-C3 -178°; O1-C2-C3-C4 74°; C2-C3-C4-C5 -178°; C7-C8-O9-H23 -171°; hydrogen bond O9-H···O1 2.01 Å	0.00
2	H10-O1-C2-C3 90°; O1-C2-C3-C4 78°; C2-C3-C4-C5 -173°; C7-C8-O9-H23 -170°; hydrogen bond O9-H···O1 2.00 Å	4.58
3	H10-O1-C2-C3 13°; O1-C2-C3-C4 66°; C2-C3-C4-C5 -180°; C7-C8-O9-H23 -58°; hydrogen bond O1-H···O9 2.04 Å	4.77
4	H10-O1-C2-C3 65°; O1-C2-C3-C4 -79°; C2-C3-C4-C5 -60°; C7-C8-O9-H23 -57°; hydrogen bond O1-H···O9 1.85 Å	8.13
5	H10-O1-C2-C3 -179°; O1-C2-C3-C4 -58°; C2-C3-C4-C5 -177°; C7-C8-O9-H23 -58°	9.33